**Computed bond dissociation enthalpies (gas phase, 298.15 K, from a machine-learned potential, ±1.9 kJ/mol)**

**CC(=O)CCC(C)Br**

bond	radicals formed	bond dissociation enthalpy (kJ/mol)
C-C	methyl radical, [CH3] + CC(Br)CC[C]=O	358
C-C	acetyl radical, C[C]=O + [CH2]CC(C)Br	356
C-C	[CH2]C(C)=O + [CH2]C(C)Br	349
C-C	[CH2]CC(C)=O + C[CH]Br	378
C-C	CC(=O)CC[CH]Br + methyl radical, [CH3]	378
C-Br	C[CH]CCC(C)=O + bromine atom, [Br]	305
C-H	[CH2]C(=O)CCC(C)Br + hydrogen atom, [H]	404
C-H	CC(=O)[CH]CC(C)Br + hydrogen atom, [H]	388
C-H	CC(=O)C[CH]C(C)Br + hydrogen atom, [H]	409
C-H	C[C](Br)CCC(C)=O + hydrogen atom, [H]	410
C-H	[CH2]C(Br)CCC(C)=O + hydrogen atom, [H]	422

**CC(Br)CCC(=O)O**

bond	radicals formed	bond dissociation enthalpy (kJ/mol)
C-C	methyl radical, [CH3] + O=C(O)CC[CH]Br	378
C-Br	C[CH]CCC(=O)O + bromine atom, [Br]	303
C-C	C[CH]Br + [CH2]CC(=O)O	377
C-C	[CH2]C(C)Br + [CH2]C(=O)O	356
C-C	[CH2]CC(C)Br + O=[C]O	394
C-O	CC(Br)CC[C]=O + hydroxyl radical, [OH]	460
C-H	[CH2]C(Br)CCC(=O)O + hydrogen atom, [H]	418
C-H	C[C](Br)CCC(=O)O + hydrogen atom, [H]	410
C-H	CC(Br)[CH]CC(=O)O + hydrogen atom, [H]	409
C-H	CC(Br)C[CH]C(=O)O + hydrogen atom, [H]	398
O-H	CC(Br)CCC([O])=O + hydrogen atom, [H]	462

**CC(Br)CCC1CO1**

bond	radicals formed	bond dissociation enthalpy (kJ/mol)
C-C	methyl radical, [CH3] + Br[CH]CCC1CO1	376
C-Br	C[CH]CCC1CO1 + bromine atom, [Br]	301
C-C	C[CH]Br + [CH2]CC1CO1	376
C-C	[CH2]C(C)Br + [CH2]C1CO1	359
C-C	[CH2]CC(C)Br + [CH]1CO1	405
C-H	[CH2]C(Br)CCC1CO1 + hydrogen atom, [H]	419
C-H	C[C](Br)CCC1CO1 + hydrogen atom, [H]	407
C-H	CC(Br)[CH]CC1CO1 + hydrogen atom, [H]	404
C-H	CC(Br)C[CH]C1CO1 + hydrogen atom, [H]	409
C-H	CC(Br)CC[C]1CO1 + hydrogen atom, [H]	429
C-H	CC(Br)CCC1[CH]O1 + hydrogen atom, [H]	435

**CC(Br)CCCCl**

bond	radicals formed	bond dissociation enthalpy (kJ/mol)
C-C	methyl radical, [CH3] + ClCCC[CH]Br	375
C-Br	C[CH]CCCCl + bromine atom, [Br]	302
C-C	C[CH]Br + [CH2]CCCl	377
C-C	[CH2]C(C)Br + [CH2]CCl	368
C-C	[CH2]CC(C)Br + [CH2]Cl	374
C-Cl	[CH2]CCC(C)Br + chlorine atom, [Cl]	359
C-H	[CH2]C(Br)CCCCl + hydrogen atom, [H]	419
C-H	C[C](Br)CCCCl + hydrogen atom, [H]	406
C-H	CC(Br)[CH]CCCl + hydrogen atom, [H]	404
C-H	CC(Br)C[CH]CCl + hydrogen atom, [H]	413
C-H	CC(Br)CC[CH]Cl + hydrogen atom, [H]	408